Calculated reaction thermochemistry (isolated molecules, 298.15 K, ±2 kJ/mol)

reaction: ΔH (kJ/mol) | Gibbs energy of reaction (kJ/mol)
COCCCCCN + C ⇌ CCCN + CCCOC: 10 | 2
COCCCCCN + C ⇌ CCCCOC + CCN: 10 | 2
COCC(=O)OCS + C ⇌ CC(=O)OCS + COC: 7 | -1
COCC(=O)OCS + O ⇌ COCC(=O)O + OCS: 14 | 6
FCC=NCCl + C ⇌ CC=NCCl + CF: 8 | 3
FCC=NCCl + O ⇌ OCN=CCF + Cl: 8 | 9
ON1CCCO1 + ClCl ⇌ ON1OCCC1Cl + Cl: -119 | -117
ON1CCCO1 + ClCl ⇌ ON1CC(Cl)CO1 + Cl: -118 | -116